# Reaction energies (computed, gas phase, 298.15 K, from a machine-learned potential, ±0.6 kcal/mol)

reaction                                                        type                                       heat of reaction (kcal/mol)
O=C(O)CN1CC1O + CN (methylamine) -> CNC(=O)CN1CC1O + O (water)  condensation of the acid with methylamine  -8.4